Computed acidities (gas phase, 298.15 K, ±0.5 kcal/mol)

COCOC(=O)C(O)C(F)(F)F

ion formed: atom; deprotonation enthalpy (kcal/mol)
- COCOC(=O)C([O-])C(F)(F)F: O; 350.7
- COCOC(=O)[C-](O)C(F)(F)F: C; 351.0

O=C(OCO)c1cccc(O)c1

- O=C(OCO)c1cccc([O-])c1: O; 340.7

COCC(O)C(C)O

- COCC([O-])C(C)O: O; 362.8
- COCC(O)C(C)[O-]: O; 362.9

COC(=O)c1ccc(O)cn1

- COC(=O)c1ccc([O-])cn1: O; 332.2

COC1C(=O)NC1C=O

- COC1C(=O)[N-]C1C=O: N; 343.4
- COC1C(=O)N[C-]1C=O: C; 352.5
- CO[C-]1C(=O)NC1C=O: C; 364.2

CC(=O)OCOC(=O)c1cccc(S(C)(=O)=O)c1

- [CH2-]C(=O)OCOC(=O)c1cccc(S(C)(=O)=O)c1: C; 352.8
- [CH2-]S(=O)(=O)c1cccc(C(=O)OCOC(C)=O)c1: C; 358.7

C=Cc1cc(O)cc(N)n1

- C=Cc1cc([O-])cc(N)n1: O; 339.8
- C=Cc1cc(O)cc([NH-])n1: N; 360.3

CC(=O)c1ccc(Br)cc1

- [CH2-]C(=O)c1ccc(Br)cc1: C; 357.8

OCc1ccc(N(Cc2ncc[nH]2)B(O)O)nc1

- OCc1ccc(N(Cc2ncc[n-]2)B(O)O)nc1: N; 343.7
- [O-]B(O)N(Cc1ncc[nH]1)c1ccc(CO)cn1: O; 353.7
- [O-]Cc1ccc(N(Cc2ncc[nH]2)B(O)O)nc1: O; 362.3

CC(=O)Nc1ccc2ccc(C(C)(C)C)cc2n1

- CC(=O)[N-]c1ccc2ccc(C(C)(C)C)cc2n1: N; 348.2
- [CH2-]C(=O)Nc1ccc2ccc(C(C)(C)C)cc2n1: C; 361.6

CC(=O)c1cccnc1

- [CH2-]C(=O)c1cccnc1: C; 358.0